Computed conformers (gas phase, atoms numbered as in the SMILES, hydrogens last, ±0.1 kcal/mol)

N#CCC[C@](O)(C#N)c1ccccc1

conformer: shape, ΔE (kcal/mol)
1: C2-C3-C4-C5 180°; C3-C4-C5-O6 57°; C4-C5-O6-H19 176°; C4-C5-C9-C10 -82°, 0.00
2: C2-C3-C4-C5 179°; C3-C4-C5-O6 -61°; C4-C5-O6-H19 -176°; C4-C5-C9-C10 -99°, 0.85
3: C2-C3-C4-C5 79°; C3-C4-C5-O6 178°; C4-C5-O6-H19 171°; C4-C5-C9-C10 -70°, 0.96
4: C2-C3-C4-C5 -81°; C3-C4-C5-O6 54°; C4-C5-O6-H19 176°; C4-C5-C9-C10 -80°, 1.78

CSN(C=O)C(=O)O

1: C1-S2-N3-C4 -106°; S2-N3-C4-O5 -176°; S2-N3-C6-O7 -6°; N3-C6-O8-H13 1°; hydrogen bond O8-H···O5 1.67 Å, 0.00
2: C1-S2-N3-C4 78°; S2-N3-C4-O5 -4°; S2-N3-C6-O7 180°; N3-C6-O8-H13 -1°, 2.38
3: C1-S2-N3-C4 -80°; S2-N3-C4-O5 4°; S2-N3-C6-O7 177°; N3-C6-O8-H13 179°, 2.72
4: C1-S2-N3-C4 83°; S2-N3-C4-O5 -5°; S2-N3-C6-O7 6°; N3-C6-O8-H13 -180°, 3.57
5: C1-S2-N3-C4 98°; S2-N3-C4-O5 -177°; S2-N3-C6-O7 13°; N3-C6-O8-H13 -179°, 6.20

C[C@H]1CO[C@]2(S(=O)(=O)c3cnncc3O)COC[C@@]2([N+](=O)[O-])C1

1: O4-C5-S6-O7 -169°; C5-S6-C9-C10 81°; C13-C14-O15-H32 173°; C18-C19-N20-O21 -109°; C1 on C2 equatorial; S6 on C5 axial; C16 on C5 equatorial; C18 on C19 equatorial; N20 on C19 axial; hydrogen bond O15-H···O7 1.80 Å, 0.00
2: O4-C5-S6-O7 -172°; C5-S6-C9-C10 -92°; C13-C14-O15-H32 -169°; C18-C19-N20-O21 -110°; C1 on C2 equatorial; S6 on C5 axial; C16 on C5 equatorial; C18 on C19 equatorial; N20 on C19 axial; hydrogen bond O15-H···O8 1.83 Å, 2.19
3: O4-C5-S6-O7 113°; C5-S6-C9-C10 -96°; C13-C14-O15-H32 -169°; C18-C19-N20-O21 -117°; C1 on C2 equatorial; S6 on C5 axial; C16 on C5 equatorial; C18 on C19 equatorial; N20 on C19 axial; hydrogen bond O15-H···O8 1.82 Å, 2.82